Computed positions (Å) and forces (meV/Å, ±9), distorted molecules. Atoms in the order of the SMILES, hydrogens last

C=C(C)/C=C/[C@H]1C[C@@H]1C1CC1

Energy above the relaxed shape: 1167 meV

C1: at (1.587, -4.020, -0.124); force (0, -4, -5)
C2: at (1.438, -2.855, -0.774); force (30, -21, 8)
C3: at (2.253, -2.530, -1.990); force (10, -7, -25)
C4: at (0.468, -1.874, -0.293); force (-34, -12, 40)
C5: at (0.236, -0.682, -0.860); force (-175, -251, 236)
C6: at (-0.703, 0.341, -0.354); force (99, 689, -2849)
C7: at (-1.332, 0.452, 0.906); force (2737, -7063, 5760)
C8: at (-0.249, 1.340, 0.690); force (866, 2430, -649)
C9: at (-0.603, 2.783, 0.571); force (449, 357, -416)
C10: at (-1.248, 3.502, 1.724); force (4, -80, 18)
C11: at (-2.029, 3.238, 0.466); force (10, 62, -49)
H12: at (0.997, -4.248, 0.753); force (6, 1, -9)
H13: at (2.299, -4.763, -0.458); force (-16, 15, 8)
H14: at (1.612, -2.360, -2.856); force (3, -2, 9)
H15: at (2.937, -3.343, -2.223); force (-15, 11, 3)
H16: at (2.836, -1.621, -1.837); force (2, 1, 2)
H17: at (-0.094, -2.160, 0.590); force (2, 26, 6)
H18: at (0.786, -0.408, -1.754); force (-51, 61, 36)
H19: at (-1.359, 0.772, -1.101); force (426, 211, -484)
H20: at (-2.298, 0.592, 1.167); force (-2823, 1069, 116)
H21: at (-0.949, -0.504, 1.690); force (-1214, 2568, -2058)
H22: at (0.740, 1.149, 1.088); force (-259, -173, 265)
H23: at (0.107, 3.365, -0.004); force (-44, 105, 24)
H24: at (-1.494, 2.904, 2.589); force (-11, 10, 5)
H25: at (-0.947, 4.516, 1.935); force (11, -12, 4)
H26: at (-2.813, 2.498, 0.508); force (-19, 20, -1)
H27: at (-2.238, 4.075, -0.183); force (9, -9, 4)

C=CCN(C=O)CCF

Energy above the relaxed shape: 1118 meV

C1: at (2.343, -1.324, 1.002); force (3614, -1614, -2394)
C2: at (1.256, -0.765, 1.405); force (-3691, 2336, 1980)
C3: at (0.761, 0.592, 0.835); force (-3005, -4069, -351)
N4: at (-0.700, 0.358, 0.299); force (4708, 995, 1418)
C5: at (-1.698, 1.107, 0.807); force (1809, -1516, -504)
O6: at (-2.788, 1.009, 0.366); force (-3615, 453, -924)
C7: at (-0.814, -0.436, -0.880); force (-3256, -1104, 1288)
C8: at (-0.877, 0.332, -2.126); force (669, 1655, -492)
F9: at (0.418, 0.931, -2.367); force (-1291, -687, -8)
H10: at (2.969, -0.935, 0.059); force (-1455, -744, 2385)
H11: at (2.691, -2.262, 1.479); force (-119, 710, -557)
H12: at (0.584, -1.179, 2.268); force (1511, 655, -1658)
H13: at (0.660, 1.306, 1.575); force (32, 1475, 1492)
H14: at (1.384, 0.879, 0.057); force (984, 763, -1449)
H15: at (-1.434, 1.683, 1.659); force (421, 813, 946)
H16: at (-0.126, -1.255, -0.900); force (799, -133, 86)
H17: at (-1.835, -0.940, -0.728); force (1127, 539, -691)
H18: at (-1.158, -0.311, -2.940); force (301, -168, -613)
H19: at (-1.606, 1.159, -2.064); force (457, -360, 44)

N#C[C@](O)(C[SiH3])[C@H]1CO1

Energy above the relaxed shape: 1181 meV

N1: at (-1.737, 1.265, 2.118); force (3563, -2216, -3274)
C2: at (-0.933, 0.751, 1.370); force (-5409, 3725, 5333)
C3: at (-0.076, 0.076, 0.501); force (2490, 1185, -3236)
O4: at (1.211, 0.799, 0.427); force (-1882, -500, -1017)
C5: at (-0.712, 0.084, -0.901); force (1394, -673, -1495)
Si6: at (-0.759, 1.752, -1.801); force (1063, 730, 876)
C7: at (0.132, -1.280, 0.974); force (2822, -2971, -51)
C8: at (1.390, -2.072, 0.587); force (139, 8971, 263)
O9: at (1.199, -1.373, 1.911); force (-298, -1400, -579)
H10: at (1.638, 0.616, 1.249); force (546, -243, 963)
H11: at (-0.154, -0.635, -1.613); force (-762, 856, 1337)
H12: at (-1.712, -0.279, -0.778); force (-698, -314, -130)
H13: at (-1.281, 2.726, -0.798); force (162, -52, -291)
H14: at (0.653, 2.162, -2.248); force (-1013, -329, 234)
H15: at (-1.677, 1.759, -2.932); force (-147, -260, -296)
H16: at (-0.724, -1.908, 1.151); force (-409, 137, 333)
H17: at (1.427, -3.039, 0.589); force (-36, -5430, 320)
H18: at (2.196, -1.486, 0.013); force (-1526, -1215, 713)

C=C(C)[C@H]1N[C@@H]1[N+](=O)[O-]

Energy above the relaxed shape: 355 meV

C1: at (1.667, -1.443, -0.068); force (-27, -34, -8)
C2: at (1.150, -0.215, -0.076); force (17, 37, 6)
C3: at (1.892, 1.008, 0.371); force (-20, 6, 1)
C4: at (-0.242, 0.032, -0.531); force (39, 15, -31)
N5: at (-1.112, -1.115, -0.786); force (-51, 16, 1)
C6: at (-1.392, -0.287, 0.355); force (-267, 205, 372)
N7: at (-2.545, 0.629, 0.267); force (-1614, 1513, 3064)
O8: at (-2.967, 0.906, -0.848); force (77, 3, 947)
O9: at (-3.027, 1.099, 1.426); force (1811, -1757, -4315)
H10: at (1.083, -2.288, -0.403); force (9, 6, 3)
H11: at (2.677, -1.616, 0.274); force (9, 3, 1)
H12: at (1.955, 1.740, -0.436); force (4, -2, 3)
H13: at (2.901, 0.759, 0.689); force (-2, -4, 1)
H14: at (1.376, 1.492, 1.202); force (3, -4, -6)
H15: at (-0.399, 0.906, -1.155); force (1, 7, 2)
H16: at (-1.770, -0.876, -1.522); force (1, -18, -34)
H17: at (-1.288, -0.688, 1.350); force (11, 9, -10)

COC(=O)C/N=C/c1ccc([N+](=O)[O-])cc1

Energy above the relaxed shape: 583 meV

C1: at (-4.822, -1.994, 1.220); force (-1275, -1077, 2196)
O2: at (-3.500, -2.259, 1.650); force (495, -275, -101)
C3: at (-2.585, -1.646, 0.900); force (1409, -593, 667)
O4: at (-2.826, -0.911, -0.007); force (-189, 422, -547)
C5: at (-1.134, -2.056, 1.332); force (-1798, -1569, -1268)
N6: at (-0.268, -0.978, 1.113); force (1296, 1144, 202)
C7: at (0.290, -0.850, -0.025); force (-1141, -1585, -362)
C8: at (1.199, 0.207, -0.380); force (614, 1740, 167)
C9: at (1.716, 0.324, -1.692); force (-930, -1916, 755)
C10: at (2.582, 1.298, -2.040); force (329, 1949, 1775)
C11: at (2.898, 2.281, -1.060); force (-341, -1094, -2062)
N12: at (3.744, 3.378, -1.462); force (988, 360, 2249)
O13: at (4.184, 3.393, -2.570); force (287, -52, -2284)
O14: at (4.095, 4.174, -0.590); force (-515, 72, 82)
C15: at (2.399, 2.215, 0.192); force (-101, 2056, 3410)
C16: at (1.538, 1.203, 0.562); force (-365, -1198, -754)
H17: at (-4.993, -2.287, 0.221); force (-16, -344, -1084)
H18: at (-5.011, -0.953, 1.336); force (-351, 753, 11)
H19: at (-5.481, -2.599, 1.922); force (804, 864, -975)
H20: at (-0.911, -2.989, 0.699); force (-163, 1123, 709)
H21: at (-1.195, -2.363, 2.367); force (247, 53, 204)
H22: at (0.042, -1.594, -0.815); force (335, 330, 183)
H23: at (1.451, -0.458, -2.395); force (-5, 143, -94)
H24: at (2.986, 1.411, -2.992); force (534, 3, -1392)
H25: at (2.635, 3.020, 0.992); force (-233, -1403, -1782)
H26: at (1.101, 1.138, 1.545); force (85, 89, 93)

COCC[C@H](O)NC(C)=O

Energy above the relaxed shape: 8372 meV

C1: at (0.840, -2.429, -1.783); force (-1011, -2764, 1324)
O2: at (1.057, -1.354, -1.054); force (528, 5954, 952)
C3: at (0.883, -0.090, -1.885); force (4565, 534, 5029)
C4: at (1.257, 1.280, -0.825); force (-7499, -1999, -5802)
C5: at (-0.084, 1.436, 0.182); force (2288, 2034, -6606)
O6: at (0.330, 2.633, 0.798); force (3602, -1736, -2159)
N7: at (-0.403, 0.281, 0.903); force (-515, 3428, 1688)
C8: at (-1.329, 0.648, 2.009); force (15314, -32893, -2787)
C9: at (-1.706, -0.794, 2.618); force (3129, 9574, 6312)
O10: at (-1.805, 1.525, 1.946); force (-15725, 28921, 526)
H11: at (-0.185, -2.485, -1.984); force (-1634, -16, -1988)
H12: at (1.574, -2.554, -2.507); force (778, -516, -2001)
H13: at (0.860, -3.250, -1.085); force (799, -790, 269)
H14: at (1.722, -0.027, -2.583); force (-717, -441, -458)
H15: at (-0.085, 0.048, -2.173); force (-2479, -50, -1313)
H16: at (1.902, 0.929, -0.209); force (5173, -1660, 3482)
H17: at (1.518, 1.949, -1.725); force (-528, 20, 2509)
H18: at (-0.923, 1.698, -0.557); force (645, -197, 1189)
H19: at (-0.335, 2.805, 1.339); force (-4344, 1974, 3972)
H20: at (0.119, -0.507, 0.707); force (1206, -1987, 183)
H21: at (-1.772, -0.346, 3.707); force (-58, -2024, -1305)
H22: at (-1.089, -1.531, 2.509); force (4058, -3709, -576)
H23: at (-2.571, -1.014, 2.342); force (-7574, -1657, -2439)

C=CCCC[C@H](Br)C#CC

Energy above the relaxed shape: 1845 meV

C1: at (1.048, -2.029, -2.364); force (-966, -664, -693)
C2: at (1.477, -1.993, -1.124); force (4027, -29, 1584)
C3: at (0.711, -1.668, 0.156); force (889, 1407, -3991)
C4: at (1.254, -0.430, 0.797); force (-5156, 1539, 443)
C5: at (1.244, 0.836, -0.010); force (-922, 174, -3105)
C6: at (-0.122, 1.177, -0.762); force (405, 1173, 2838)
Br7: at (0.038, 2.831, -1.854); force (155, -559, 312)
C8: at (-1.194, 1.375, 0.229); force (7772, -726, -8040)
C9: at (-1.972, 1.408, 1.040); force (-10209, 1615, 9750)
C10: at (-3.147, 1.683, 2.122); force (2866, -2218, -932)
H11: at (-0.024, -2.013, -2.506); force (-132, 323, -394)
H12: at (1.672, -2.278, -3.218); force (-78, 175, 273)
H13: at (2.660, -2.147, -0.990); force (-2592, 404, -118)
H14: at (0.735, -2.500, 0.724); force (349, -2521, 2443)
H15: at (-0.279, -1.609, -0.200); force (-1540, 602, 26)
H16: at (0.613, -0.180, 1.671); force (455, -477, -132)
H17: at (2.171, -0.599, 1.117); force (4290, -717, 1571)
H18: at (1.595, 1.711, 0.497); force (-44, 347, 641)
H19: at (1.889, 0.722, -0.870); force (656, -95, -173)
H20: at (-0.413, 0.427, -1.432); force (-103, -998, -1083)
H21: at (-4.056, 2.027, 1.690); force (-378, 359, -664)
H22: at (-2.788, 2.375, 2.881); force (36, -21, -186)
H23: at (-3.364, 0.700, 2.615); force (219, 906, -368)

C/N=C(\Cc1ccc(Cl)cc1)C1CCC1

Energy above the relaxed shape: 1714 meV

C1: at (-2.175, -1.954, -0.946); force (-559, 347, -3556)
N2: at (-1.200, -1.085, -1.636); force (3151, 1980, 3821)
C3: at (-0.156, -0.656, -0.846); force (-2316, -1171, -3720)
C4: at (0.218, -1.223, 0.468); force (-3462, 709, 2229)
C5: at (-0.230, -0.221, 1.652); force (-2415, -380, -4288)
C6: at (0.467, -0.170, 2.777); force (1838, 2182, 4308)
C7: at (0.182, 0.802, 3.836); force (-1402, -2215, -4023)
C8: at (-0.947, 1.570, 3.652); force (697, 1031, 2443)
Cl9: at (-1.405, 2.648, 4.987); force (115, -251, -436)
C10: at (-1.702, 1.586, 2.539); force (230, -2886, -4328)
C11: at (-1.347, 0.652, 1.439); force (1552, 1027, 4432)
C12: at (0.810, 0.334, -1.441); force (447, -1386, -583)
C13: at (0.595, 0.845, -2.857); force (1003, -846, -1206)
C14: at (2.137, 0.697, -3.147); force (5, 1690, 2105)
C15: at (2.203, -0.272, -1.981); force (-827, -2015, 1848)
H16: at (-3.136, -1.650, -1.452); force (730, -744, 680)
H17: at (-1.890, -2.949, -1.288); force (-521, -327, 372)
H18: at (-2.312, -1.885, 0.089); force (223, 180, 1566)
H19: at (1.237, -1.310, 0.634); force (2062, -397, -263)
H20: at (-0.298, -2.205, 0.636); force (640, 818, -100)
H21: at (1.389, -0.714, 2.932); force (-130, -383, -194)
H22: at (0.753, 0.803, 4.683); force (1221, 221, 1973)
H23: at (-2.560, 2.182, 2.364); force (-516, 658, 305)
H24: at (-1.880, 0.656, 0.549); force (-911, -3, -1424)
H25: at (1.014, 1.111, -0.720); force (140, 366, 210)
H26: at (0.092, 0.078, -3.445); force (-316, 156, 151)
H27: at (0.169, 1.804, -3.035); force (-455, 655, -3)
H28: at (2.550, 0.377, -4.073); force (-26, -68, -807)
H29: at (2.644, 1.636, -2.769); force (-381, -839, -826)
H30: at (2.092, -1.391, -2.227); force (-41, 1704, 49)
H31: at (2.965, -0.223, -1.187); force (225, 190, -736)